Computed conformers (gas phase, atoms numbered as in the SMILES, hydrogens last, machine-learned potential, ±0.4 kJ/mol)

O=S(=O)(N[C@@H]1Cc2nonc2N1)[C@H]1C[C@H]2CCC[C@H]2C1

| conformer | shape | ΔE (kJ/mol) |
| --- | --- | --- |
| 1 | O1-S2-N4-C5 -142°; S2-N4-C5-C6 -169°; O1-S2-C13-C14 68° | 0.0 |
| 2 | O1-S2-N4-C5 -7°; S2-N4-C5-C6 -168°; O1-S2-C13-C14 56° | 0.8 |
| 3 | O1-S2-N4-C5 9°; S2-N4-C5-C6 -77°; O1-S2-C13-C14 -53° | 3.7 |
| 4 | O1-S2-N4-C5 12°; S2-N4-C5-C6 -76°; O1-S2-C13-C14 65° | 5.0 |
| 5 | O1-S2-N4-C5 140°; S2-N4-C5-C6 -79°; O1-S2-C13-C14 175° | 9.6 |

NC(=O)C1C=CC=CC=C1

| conformer | shape | ΔE (kJ/mol) |
| --- | --- | --- |
| 1 | H11-N1-C2-O3 2°; N1-C2-C4-C5 -132° | 0.0 |
| 2 | H11-N1-C2-O3 10°; N1-C2-C4-C5 26° | 3.5 |

19
NC(=O)C1C=CC=CC=C1 conformer 1, 0.0 kJ/mol
N -1.3345 -2.5427 0.9754
C -0.7142 -1.4296 1.4422
O -0.5998 -1.1922 2.6289
C -0.1895 -0.4881 0.3779
C 1.2254 -0.0721 0.6533
C 1.9396 0.5600 -0.2961
C 1.3984 1.0383 -1.5485
C 0.1383 1.5174 -1.7301
C -0.8687 1.6295 -0.6992
C -1.0028 0.7769 0.3335
H -1.7421 -3.1767 1.6376
H -1.4411 -2.7137 -0.0048
H -0.2273 -0.9525 -0.6131
H 1.6438 -0.2969 1.6251
H 2.9892 0.7541 -0.1126
H 2.0933 1.1484 -2.3719
H -0.0854 1.9768 -2.6850
H -1.5354 2.4809 -0.7586
H -1.6872 0.9821 1.1462

19
NC(=O)C1C=CC=CC=C1 conformer 2, 3.5 kJ/mol
N -0.3297 -2.0749 1.1302
C -1.1244 -1.0248 0.7887
O -2.2670 -1.1605 0.4058
C -0.5334 0.3712 1.0582
C 0.9667 0.4532 1.0707
C 1.7273 0.1687 -0.0052
C 1.2325 -0.1139 -1.3322
C 0.1014 0.4016 -1.8771
C -0.8070 1.3221 -1.2359
C -1.0681 1.3794 0.0818
H -0.6761 -2.9889 0.8993
H 0.6629 -1.9396 1.1817
H -0.9032 0.6204 2.0538
H 1.4534 0.7391 1.9946
H 2.8040 0.1651 0.1189
H 1.8805 -0.6903 -1.9806
H -0.0797 0.1974 -2.9249
H -1.3216 2.0183 -1.8862
H -1.7184 2.1566 0.4585

NC[C@@]1(N)C[C@@H](Br)C[C@H](NN)C1

| conformer | shape | ΔE (kJ/mol) |
| --- | --- | --- |
| 1 | H13-N1-C2-C3 -45°; N1-C2-C3-N4 58°; C2-C3-N4-H17 67°; C8-C9-N10-N11 71°; C9-N10-N11-H26 -88°; C2 on C3 equatorial; N4 on C3 axial; Br7 on C6 equatorial; N10 on C9 axial | 0.0 |
| 2 | H13-N1-C2-C3 -60°; N1-C2-C3-N4 -178°; C2-C3-N4-H17 -59°; C8-C9-N10-N11 167°; C9-N10-N11-H26 -86°; C2 on C3 equatorial; N4 on C3 axial; Br7 on C6 equatorial; N10 on C9 axial; hydrogen bond N10-H···N4 2.22 Å | 12.6 |
| 3 | H13-N1-C2-C3 -88°; N1-C2-C3-N4 -63°; C2-C3-N4-H17 48°; C8-C9-N10-N11 64°; C9-N10-N11-H26 -31°; C2 on C3 axial; N4 on C3 equatorial; Br7 on C6 axial; N10 on C9 equatorial | 12.8 |
| 4 | H13-N1-C2-C3 -58°; N1-C2-C3-N4 63°; C2-C3-N4-H17 -173°; C8-C9-N10-N11 168°; C9-N10-N11-H26 88°; C2 on C3 axial; N4 on C3 equatorial; Br7 on C6 axial; N10 on C9 equatorial | 13.2 |
| 5 | H13-N1-C2-C3 -85°; N1-C2-C3-N4 51°; C2-C3-N4-H17 176°; C8-C9-N10-N11 -69°; C9-N10-N11-H26 -91°; C2 on C3 axial; N4 on C3 equatorial; Br7 on C6 axial; N10 on C9 equatorial | 17.6 |

NC[C@@]1(N)C[C@H](Br)C[C@@H](NN)C1

| conformer | shape | ΔE (kJ/mol) |
| --- | --- | --- |
| 1 | H13-N1-C2-C3 -81°; N1-C2-C3-N4 53°; C2-C3-N4-H17 -76°; C8-C9-N10-N11 -75°; C9-N10-N11-H26 -29°; C2 on C3 equatorial; N4 on C3 axial; Br7 on C6 axial; N10 on C9 equatorial | 0.0 |
| 2 | H13-N1-C2-C3 -73°; N1-C2-C3-N4 -58°; C2-C3-N4-H17 169°; C8-C9-N10-N11 -75°; C9-N10-N11-H26 88°; C2 on C3 equatorial; N4 on C3 axial; Br7 on C6 axial; N10 on C9 equatorial | 0.5 |
| 3 | H13-N1-C2-C3 -55°; N1-C2-C3-N4 60°; C2-C3-N4-H17 -177°; C8-C9-N10-N11 -169°; C9-N10-N11-H26 30°; C2 on C3 equatorial; N4 on C3 axial; Br7 on C6 axial; N10 on C9 equatorial | 1.3 |
| 4 | H13-N1-C2-C3 44°; N1-C2-C3-N4 -58°; C2-C3-N4-H17 -72°; C8-C9-N10-N11 -166°; C9-N10-N11-H26 -87°; C2 on C3 equatorial; N4 on C3 axial; Br7 on C6 axial; N10 on C9 equatorial | 1.7 |
| 5 | H13-N1-C2-C3 56°; N1-C2-C3-N4 -62°; C2-C3-N4-H17 167°; C8-C9-N10-N11 -71°; C9-N10-N11-H26 -85°; C2 on C3 equatorial; N4 on C3 axial; Br7 on C6 axial; N10 on C9 equatorial | 2.0 |

NC[C@@]1(N)C[C@H](Br)C[C@H](NN)C1

| conformer | shape | ΔE (kJ/mol) |
| --- | --- | --- |
| 1 | H13-N1-C2-C3 -57°; N1-C2-C3-N4 -55°; C2-C3-N4-H17 -170°; C8-C9-N10-N11 167°; C9-N10-N11-H26 -29°; C2 on C3 equatorial; N4 on C3 axial; Br7 on C6 axial; N10 on C9 axial | 0.0 |
| 2 | H13-N1-C2-C3 -176°; N1-C2-C3-N4 66°; C2-C3-N4-H17 178°; C8-C9-N10-N11 70°; C9-N10-N11-H26 -89° | 5.5 |
| 3 | H13-N1-C2-C3 53°; N1-C2-C3-N4 -61°; C2-C3-N4-H17 -61°; C8-C9-N10-N11 161°; C9-N10-N11-H26 -30°; C2 on C3 equatorial; N4 on C3 axial; Br7 on C6 axial; N10 on C9 axial | 5.8 |
| 4 | H13-N1-C2-C3 -46°; N1-C2-C3-N4 62°; C2-C3-N4-H17 175°; C8-C9-N10-N11 66°; C9-N10-N11-H26 84° | 8.8 |
| 5 | H13-N1-C2-C3 62°; N1-C2-C3-N4 -177°; C2-C3-N4-H17 179°; C8-C9-N10-N11 175°; C9-N10-N11-H26 -152°; C2 on C3 axial; N4 on C3 equatorial; Br7 on C6 equatorial; N10 on C9 equatorial | 12.4 |

CC(C)c1cccc(C(=O)NCBr)c1

| conformer | shape | ΔE (kJ/mol) |
| --- | --- | --- |
| 1 | C1-C2-C4-C5 -115°; C7-C8-C9-O10 159°; C8-C9-N11-C12 -173°; C9-N11-C12-Br13 85° | 0.0 |
| 2 | C1-C2-C4-C5 115°; C7-C8-C9-O10 153°; C8-C9-N11-C12 170°; C9-N11-C12-Br13 -91° | 1.4 |
| 3 | C1-C2-C4-C5 -62°; C7-C8-C9-O10 154°; C8-C9-N11-C12 169°; C9-N11-C12-Br13 -91° | 1.7 |
| 4 | C1-C2-C4-C5 117°; C7-C8-C9-O10 -25°; C8-C9-N11-C12 169°; C9-N11-C12-Br13 -90° | 2.1 |